# Conformers (computed, isolated molecules, atoms numbered as in the SMILES, hydrogens last, ±0.1 kcal/mol)

## C(=N\c1cccc2cccnc12)/[C@H]1CCCc2nnncc21

conformer,shape,energy above the lowest (kcal/mol)
1,C1-N2-C3-C4 124°; N2-C1-C13-C14 124°,0.00
2,C1-N2-C3-C4 -130°; N2-C1-C13-C14 8°,0.08
3,C1-N2-C3-C4 -130°; N2-C1-C13-C14 121°,0.31
4,C1-N2-C3-C4 -128°; N2-C1-C13-C14 -111°,0.41
5,C1-N2-C3-C4 -133°; N2-C1-C13-C14 99°,0.70

## C(=N/c1cccc2ccnnc12)/[C@H]1CC[C@H]2CCCCC[C@H]2C1

conformer,shape,energy above the lowest (kcal/mol)
1,C1-N2-C3-C4 -116°; N2-C1-C13-C14 115°; C1 on C13 equatorial; C17 on C16 axial; C21 on C22 equatorial,0.00
2,C1-N2-C3-C4 -116°; N2-C1-C13-C14 114°; C1 on C13 equatorial; C17 on C16 axial; C21 on C22 equatorial,0.00
3,C1-N2-C3-C4 116°; N2-C1-C13-C14 125°; C1 on C13 equatorial; C17 on C16 axial; C21 on C22 equatorial,0.17
4,C1-N2-C3-C4 -118°; N2-C1-C13-C14 114°; C1 on C13 equatorial; C17 on C16 axial; C21 on C22 equatorial,1.52
5,C1-N2-C3-C4 119°; N2-C1-C13-C14 -177°; C1 on C13 equatorial; C17 on C16 axial; C21 on C22 equatorial,2.35